Reaction thermochemistry, calculated (isolated molecules, 298.15 K, machine-learned potential, ±0.6 kcal/mol)

reaction	type	heat of reaction (kcal/mol)
CC(C)(C)Cc1cccc(C(=O)OO)c1 + nitric acid (O[N+](=O)[O-]) ⇌ CC(C)(C)Cc1cc(C(=O)OO)cc([N+](=O)[O-])c1 + water (O)	nitration of the aromatic ring with nitric acid	-28.9
CC(C)(C)Cc1cccc(C(=O)OO)c1 + chlorine (ClCl) ⇌ CC(C)(CCl)Cc1cccc(C(=O)OO)c1 + hydrogen chloride (Cl)	chlorination of a saturated carbon	-29.5
COc1ccc(CC(=O)C(=O)CSC)cc1 + methane (C) ⇌ CCSC + COc1ccc(CC(=O)C=O)cc1	exchange of groups with methane	12.8
COc1ccc(CC(=O)C(=O)CSC)cc1 + methylamine (CN) ⇌ CN=C(Cc1ccc(OC)cc1)C(=O)CSC + water (O)	imine formation with methylamine	-3.9
CC1NCOCC1C=O + water (O) ⇌ CC1NCOCC1C(O)O	hydration of the carbonyl group	-9.3
CC1NCOCC1C=O + methane (C) ⇌ formaldehyde (C=O) + CC1COCNC1C	exchange of groups with methane	8.9
CP(C)C1NCCN1 + chlorine (ClCl) ⇌ CP(C)C1NCC(Cl)N1 + hydrogen chloride (Cl)	chlorination of a saturated carbon	-34.2
CP(C)C1NCCN1 + chlorine (ClCl) ⇌ CP(CCl)C1NCCN1 + hydrogen chloride (Cl)	chlorination of a saturated carbon	-26.7
C=CC=CC(C=O)NC(C)=O + ethylene (C=C) ⇌ CC(=O)NC(C=O)C1C=CCCC1	Diels-Alder reaction with ethylene	-41.9
C=CC=CC(C=O)NC(C)=O + hydrogen cyanide (C#N) ⇌ C=CC=CC(NC(C)=O)C(O)C#N	addition of hydrogen cyanide to the carbonyl group	-17.1
C#CC1CCN(C)CC1 + methane (C) ⇌ acetylene (C#C) + CC1CCN(C)CC1	exchange of groups with methane	6.6
C#CC1CCN(C)CC1 + hydrogen ([H][H]) ⇌ C=CC1CCN(C)CC1	hydrogenation of the C#C bond to C=C	-40.2
C=C(C)PCCO ⇌ C=C(C)PCC=O + hydrogen ([H][H])	loss of hydrogen from the alcohol	15.9
C=C(C)PCCO + hydrogen chloride (Cl) ⇌ CC(C)(Cl)PCCO	addition of hydrogen chloride to the C=C bond	-14.9
CSN1CCC(O)CC1 ⇌ CSN1CC=CCC1 + water (O)	loss of water	11.1
CSN1CCC(O)CC1 ⇌ CSN1CCC(=O)CC1 + hydrogen ([H][H])	loss of hydrogen from the alcohol	16.5